Computed enthalpies of homolysis of COC(=N)CC(=O)OC (isolated molecules, 298.15 K, from a machine-learned potential, ±2 kJ/mol):

bond: radicals formed | enthalpy of homolysis (kJ/mol)
- C-O: [CH3] (methyl radical) + COC(=O)CC(=N)[O] | 331.6
- C-C: [CH2]C(=N)OC + CO[C]=O | 362.4
- C-O: COC(=N)CC([O])=O + [CH3] (methyl radical) | 373.8
- C-C: CO[C]=N + [CH2]C(=O)OC | 375.4
- C-H: COC(=N)[CH]C(=O)OC + [H] (hydrogen atom) | 378.2
- C-H: [CH2]OC(=N)CC(=O)OC + [H] (hydrogen atom) | 414.9
- C-H: [CH2]OC(=O)CC(=N)OC + [H] (hydrogen atom) | 417.7
- N-H: COC(=[N])CC(=O)OC + [H] (hydrogen atom) | 417.8
- C-O: C[O] (methoxy radical) + COC(=O)C[C]=N | 418.3
- C-O: COC(=N)C[C]=O + C[O] (methoxy radical) | 422.7